Calculated reaction energies (isolated molecules, 298.15 K, from a machine-learned potential, ±0.8 kcal/mol)

| reaction | type | reaction enthalpy (kcal/mol) | ΔG (kcal/mol) |
| --- | --- | --- | --- |
| CS(=O)(=O)C1CN(C(=O)O)CCO1 + ClCl ⇌ O=C(O)N1CCOC(S(=O)(=O)CCl)C1 + Cl | chlorination of a saturated carbon | -22.6 | -22.3 |
| CS(=O)(=O)C1CN(C(F)(F)F)CCO1 + ClCl ⇌ O=S(=O)(CCl)C1CN(C(F)(F)F)CCO1 + Cl | chlorination of a saturated carbon | -22.4 | -21.4 |
| CS(=O)(=O)C1CN(C=O)CCO1 + OO ⇌ CS(=O)(=O)C1CN(C(=O)O)CCO1 + O | oxidation of the C(=O)-H group with hydrogen peroxide | -82.5 | -80.6 |